**Electron affinities of radicals, computed (gas phase, 298.15 K, machine-learned potential, ±0.03 eV)**

{"radical": "CN(C)c1cc(C([NH])=O)cc(N)c1F", "anion": "CN(C)c1cc(C([NH-])=O)cc(N)c1F", "electron_affinity_ev": 3.046}
{"radical": "CN(C)c1cc(C(N)=O)cc([NH])c1F", "anion": "CN(C)c1cc(C(N)=O)cc([NH-])c1F", "electron_affinity_ev": 2.077}
{"radical": "CN(C)c1cc(CCCc2ccccc2)c2c(c1)C[N]CC2", "anion": "CN(C)c1cc(CCCc2ccccc2)c2c(c1)C[N-]CC2", "electron_affinity_ev": 0.986}